Bond strengths of CC(=O)NC=CN=[N+]=[N-] (calculated, isolated molecules, 298.15 K, ±0.5 kcal/mol):

bond,radicals formed,bond dissociation enthalpy (kcal/mol)
C-N,CC([NH])=O + [CH]=CN=[N+]=[N-],112.7
C-H,CC(=O)N[C]=CN=[N+]=[N-] + [H],112.7
C-H,CC(=O)NC=[C]N=[N+]=[N-] + [H],111.7
C-H,[CH2]C(=O)NC=CN=[N+]=[N-] + [H],97.9
N-H,CC(=O)[N]C=CN=[N+]=[N-] + [H],91.0
C-C,[CH3] + [N-]=[N+]=NC=CN[C]=O,89.8
C-N,[CH]=CNC(C)=O + [N]=[N+]=[N-],88.3
C-N,C[C]=O + [N-]=[N+]=NC=C[NH],78.8